# Electron affinities of radicals, calculated (gas phase, 298.15 K, ±0.02 eV)

radical,anion,electron affinity (eV)
[O]C(=CCF)CC1CCC1,[O-]C(=CCF)CC1CCC1,2.277